## Reaction energies (calculated, gas phase, 298.15 K, from a machine-learned potential, ±2 kJ/mol)

reaction: type | reaction enthalpy (kJ/mol)
CSC=C=CC1CC1 + hydrogen ([H][H]) = CCCC=C=CSC: opening of the three-membered ring with hydrogen | -149.0
CSC=C=CC1CC1 + hydrogen ([H][H]) = CSC=CCC1CC1: hydrogenation of the C=C bond | -158.8
NCCOC(=O)NCF + water (O) = ethanolamine (NCCO) + O=C(O)NCF: hydrolysis of the C(=O)-O bond | 7.7
NCCOC(=O)NCF + chlorine (ClCl) = NCC(Cl)OC(=O)NCF + hydrogen chloride (Cl): chlorination of a saturated carbon | -130.5